Isomers, computed (gas phase, 298.15 K)

C7H12O3S (±0.009 eV)

isomer	relative enthalpy (eV)
C=C(C)CC(=O)[C@H](O)[S@](C)=O	0.002
C=C(C)CC(=O)[C@H](O)[S@@](C)=O	0.000

C3H8N2OSi (±0.014 eV)

isomer	relative enthalpy (eV)
NC(=O)[C@H]1C[N@]1[SiH3]	0.421
N=C([SiH3])CC(N)=O	0.309
N=C(C[SiH3])C(N)=O	0.000

C11H11NO3 (±0.03 eV)

isomer	relative enthalpy (eV)
COc1ccc(-c2cc(OC)no2)cc1	2.086
CC(=O)C(=O)CC(=O)c1ccc(N)cc1	0.000

C11H20ClNO3 (±0.011 eV)

isomer	relative enthalpy (eV)
CC(=O)N[C@]1(Cl)CC[C@@H](OCCO)[C@@H](C)C1	0.158
CC(=O)N[C@]1(Cl)CC[C@H](OCCO)[C@H](C)C1	0.064
CC(=O)N[C@]1(Cl)CC[C@H](OCCO)[C@@H](C)C1	0.009
CC(=O)N[C@]1(Cl)CC[C@@H](OCCO)[C@H](C)C1	0.000

C15H17N3O3S (±0.04 eV)

isomer	relative enthalpy (eV)
C#Cc1c(O[C@H](C)OCC)ccc(NCc2cnsn2)c1O	2.640
Cc1cnnc([C@H](CO/C=C\c2ccccc2)S(N)(=O)=O)c1	2.080
CC(C)c1nocc1[C@H](CS(N)(=O)=O)c1ccc(C#N)cc1	1.697
C#Cc1c(CN)cncc1NC(=O)[C@H]1C[C@@H](C(=O)O)CCS1	1.004
CN(C)/C(=N/c1ccc(O)cc1)c1ccc(S(N)(=O)=O)cc1	0.887
CC(=O)c1cc(NS(=O)(=O)[C@H]2CCNC2)cc2ccncc12	0.621
CC(=O)Nc1c[nH]c([C@H](O)O[C@@H]2CSc3cccnc3C2)c1	0.121
CCO[C@H](C(=O)Nc1cscn1)N(C)C(=O)c1ccccc1	0.000

C12H25N3O4S (±0.04 eV)

isomer	relative enthalpy (eV)
CO[C@]1(CCCO)[C@H](NO)N[C@@H]2SCC[C@H](N)[C@@H]2[C@@H]1O	2.602
NS(=O)(=O)[C@]1(CO)CN[C@H]2CC[C@H](CCO)NC[C@@H]2C1	0.683
CC(=O)N[C@H](O)CCS(=O)(=O)C[C@]1(C)CCNC[C@H]1N	0.000

C6H3N3O2 (±0.02 eV)

isomer	relative enthalpy (eV)
N#Cc1ccncc1[N+](=O)[O-]	0.514
N#Cc1cnccc1[N+](=O)[O-]	0.486
N#Cc1cccc([N+](=O)[O-])n1	0.337
N#Cc1cncc([N+](=O)[O-])c1	0.318
N#Cc1ccc([N+](=O)[O-])nc1	0.290
N#Cc1cccnc1ON=O	0.000

C8H15N (±0.018 eV)

isomer	relative enthalpy (eV)
C[N@]1[C@H]2CCCCC[C@H]21	1.102
C1CCC[C@@H]2N[C@@H]2CC1	0.999
C=C[C@H]1CCCCNC1	0.930
CN[C@]12CCC[C@H]1CC2	0.877
NC[C@H]1CC[C@@H]2CC[C@@H]21	0.767
C1CN[C@H]2CCC[C@H]2C1	0.000